Bond dissociation enthalpy by substituent (computed, isolated molecules, 298.15 K, ±0.5 kcal/mol)

{"substituent": "dimethoxyphosphoryloxy", "molecule": "COP(=O)(OC)OCCNC(C)=O", "product": "COP(=O)(OC)OC[CH]NC(C)=O + [H]", "bond_dissociation_enthalpy_kcal_per_mol": 91.0}
{"substituent": "sulfooxy", "molecule": "CC(=O)NCCOS(=O)(=O)O", "product": "CC(=O)N[CH]COS(=O)(=O)O + [H]", "bond_dissociation_enthalpy_kcal_per_mol": 91.7}
{"substituent": "hydroxymethyl", "molecule": "CC(=O)NCCCO", "product": "CC(=O)N[CH]CCO + [H]", "bond_dissociation_enthalpy_kcal_per_mol": 91.9}
{"substituent": "nitrooxy", "molecule": "CC(=O)NCCO[N+](=O)[O-]", "product": "CC(=O)N[CH]CO[N+](=O)[O-] + [H]", "bond_dissociation_enthalpy_kcal_per_mol": 92.0}
{"substituent": "2-oxopropyl", "molecule": "CC(=O)CCCNC(C)=O", "product": "CC(=O)CC[CH]NC(C)=O + [H]", "bond_dissociation_enthalpy_kcal_per_mol": 92.3}
{"substituent": "H", "molecule": "CCNC(C)=O", "product": "C[CH]NC(C)=O + [H]", "bond_dissociation_enthalpy_kcal_per_mol": 93.0}
{"substituent": "phenyl", "molecule": "CC(=O)NCCc1ccccc1", "product": "CC(=O)N[CH]Cc1ccccc1 + [H]", "bond_dissociation_enthalpy_kcal_per_mol": 93.5}
{"substituent": "2-hydroxyethyl", "molecule": "CC(=O)NCCCCO", "product": "CC(=O)N[CH]CCCO + [H]", "bond_dissociation_enthalpy_kcal_per_mol": 93.9}
{"substituent": "vinyl", "molecule": "C=CCCNC(C)=O", "product": "C=CC[CH]NC(C)=O + [H]", "bond_dissociation_enthalpy_kcal_per_mol": 94.0}
{"substituent": "allyl", "molecule": "C=CCCCNC(C)=O", "product": "C=CCC[CH]NC(C)=O + [H]", "bond_dissociation_enthalpy_kcal_per_mol": 94.1}
{"substituent": "nitrosooxy", "molecule": "CC(=O)NCCON=O", "product": "CC(=O)N[CH]CON=O + [H]", "bond_dissociation_enthalpy_kcal_per_mol": 94.4}
{"substituent": "trifluoromethoxy", "molecule": "CC(=O)NCCOC(F)(F)F", "product": "CC(=O)N[CH]COC(F)(F)F + [H]", "bond_dissociation_enthalpy_kcal_per_mol": 94.9}
{"substituent": "azido", "molecule": "CC(=O)NCCN=[N+]=[N-]", "product": "CC(=O)N[CH]CN=[N+]=[N-] + [H]", "bond_dissociation_enthalpy_kcal_per_mol": 95.5}